Conformers, computed (isolated molecules, atoms numbered as in the SMILES, hydrogens last, ±0.1 kcal/mol)

**C1CC[C@H]2OCSC[C@@H]2C1**

| conformer | shape | relative energy (kcal/mol) |
| --- | --- | --- |
| 1 | O5 on C4 equatorial; C8 on C9 equatorial; C3 on C4 equatorial; C10 on C9 equatorial | 0.00 |
| 2 | differs in other angles | 7.00 |

**C1CC[C@H]2OCSC[C@H]2OC1**

| conformer | shape | relative energy (kcal/mol) |
| --- | --- | --- |
| 1 | C3 on C4 axial; O10 on C9 equatorial | 0.00 |
| 2 | differs in other angles | 0.03 |
| 3 | C3 on C4 equatorial; O10 on C9 axial | 0.44 |
| 4 | differs in other angles | 2.50 |
| 5 | differs in other angles | 3.12 |